## Enthalpies of isomers (calculated, isolated molecules, 298.15 K)

### C8H16N2 (±0.2 kcal/mol)

isomer             relative enthalpy (kcal/mol)
CN(/C=C\C1CC1)CCN  2.1
CN(/C=C/C1CC1)CCN  0.0

### C11H10O3 (±0.2 kcal/mol)

isomer                     relative enthalpy (kcal/mol)
C#CC/C(O)=C\C(=O)Cc1ccco1  8.3
C#CC/C(O)=C/C(=O)Cc1ccco1  0.0

### C14H23ClS3 (±0.3 kcal/mol)

isomer                                               relative enthalpy (kcal/mol)
CS[C@@H]1CC[C@@]23SCC[C@@H](Cl)C[C@H]2SCC[C@@H]3C1   4.8
CS[C@@H]1CC[C@@]23SCC[C@H](Cl)C[C@@H]2SCC[C@@H]3C1   1.8
CS[C@@H]1CC[C@@]23SCC[C@H](Cl)C[C@H]2SCC[C@H]3C1     0.0
CS[C@@H]1CC[C@@]23SCC[C@@H](Cl)C[C@@H]2SCC[C@@H]3C1  1.8

### C5H13NOSi (±0.4 kcal/mol)

isomer                   relative enthalpy (kcal/mol)
CCCN(C=O)C[SiH3]         0.0
N[C@@](O)(C[SiH3])C1CC1  15.6

### C11H15N3O3S (±0.8 kcal/mol)

isomer                             relative enthalpy (kcal/mol)
O=[N+]([O-])C1(OCCSc2cccnn2)CCCC1  60.4
O=C(Oc1cc(N/C=N\O)sn1)C1CCCCC1     0.0

### C12H14ClO2P (±0.3 kcal/mol)

isomer                           relative enthalpy (kcal/mol)
CP(C)CC(=O)/C=C(\O)c1ccc(Cl)cc1  0.0
CP(C)CC(=O)/C=C(/O)c1ccc(Cl)cc1  14.0

### C8H10O6 (±0.2 kcal/mol)

isomer                      relative enthalpy (kcal/mol)
COC(=O)/C=C/C(=O)OCC(=O)OC  0.0
COC(=O)/C=C\C(=O)OCC(=O)OC  4.4

### C11H14N2O3 (±0.3 kcal/mol)

isomer                                     relative enthalpy (kcal/mol)
O=[N+]([O-])N[C@@H]1C[C@H](Cc2ccccc2)CO1   0.3
O=[N+]([O-])N[C@@H]1C[C@@H](Cc2ccccc2)CO1  0.0